Conformers, computed (isolated molecules, atoms numbered as in the SMILES, hydrogens last, machine-learned potential, ±0.004 eV)

C1CS[C@@H]2CO[C@@H]3N[C@H]3C[C@@H]2C1:

conformer  shape                                  ΔE (eV)
1          C5 on C4 axial; C10 on C11 equatorial  0.000
2          C5 on C4 equatorial; C10 on C11 axial  0.024
3          differs in other angles                0.154

C1CS[C@@H]2CO[C@H]3N[C@@H]3C[C@@H]2C1:

conformer  shape                                  ΔE (eV)
1          C5 on C4 equatorial; C10 on C11 axial  0.000
2          C5 on C4 axial; C10 on C11 equatorial  0.073
3          differs in other angles                0.196
4          differs in other angles                0.204
5          differs in other angles                0.213

C1CS[C@@H]2COCC[C@@H]2C1:

conformer  shape                                                                      ΔE (eV)
1          C5 on C4 equatorial; C8 on C9 axial; S3 on C4 axial; C10 on C9 equatorial  0.000
2          differs in other angles                                                    0.187
3          differs in other angles                                                    0.190
4          differs in other angles                                                    0.191
5          differs in other angles                                                    0.293

C1CS[C@@H]2COCC[C@H]2C1:

conformer  shape                                                                                ΔE (eV)
1          C5 on C4 equatorial; C8 on C9 equatorial; S3 on C4 equatorial; C10 on C9 equatorial  0.000
2          differs in other angles                                                              0.197